**Computed effects of one substituent (isolated molecules, 298.15 K, machine-learned potential, ±2 kJ/mol)**

Bond dissociation enthalpy

substituent: molecule | product | bond dissociation enthalpy (kJ/mol)
dimethylamino: CC(=O)Oc1c[nH]c2cc(N(C)C)ccc12 | CC(=O)Oc1[c][nH]c2cc(N(C)C)ccc12 + [H] | 499.1
vinyl: C=Cc1ccc2c(OC(C)=O)c[nH]c2c1 | C=Cc1ccc2c(OC(C)=O)[c][nH]c2c1 + [H] | 501.0
methoxycarbonyl: COC(=O)c1ccc2c(OC(C)=O)c[nH]c2c1 | COC(=O)c1ccc2c(OC(C)=O)[c][nH]c2c1 + [H] | 501.9
acetyl: CC(=O)Oc1c[nH]c2cc(C(C)=O)ccc12 | CC(=O)Oc1[c][nH]c2cc(C(C)=O)ccc12 + [H] | 501.9
carboxy: CC(=O)Oc1c[nH]c2cc(C(=O)O)ccc12 | CC(=O)Oc1[c][nH]c2cc(C(=O)O)ccc12 + [H] | 502.0
formyl: CC(=O)Oc1c[nH]c2cc(C=O)ccc12 | CC(=O)Oc1[c][nH]c2cc(C=O)ccc12 + [H] | 502.0
carbamoyl: CC(=O)Oc1c[nH]c2cc(C(N)=O)ccc12 | CC(=O)Oc1[c][nH]c2cc(C(N)=O)ccc12 + [H] | 502.1
H: CC(=O)Oc1c[nH]c2ccccc12 | CC(=O)Oc1[c][nH]c2ccccc12 + [H] | 502.1
hydroxymethyl: CC(=O)Oc1c[nH]c2cc(CO)ccc12 | CC(=O)Oc1[c][nH]c2cc(CO)ccc12 + [H] | 502.2
tert-butyl: CC(=O)Oc1c[nH]c2cc(C(C)(C)C)ccc12 | CC(=O)Oc1[c][nH]c2cc(C(C)(C)C)ccc12 + [H] | 502.2
cyclopropyl: CC(=O)Oc1c[nH]c2cc(C3CC3)ccc12 | CC(=O)Oc1[c][nH]c2cc(C3CC3)ccc12 + [H] | 502.3
ethyl: CCc1ccc2c(OC(C)=O)c[nH]c2c1 | CCc1ccc2c(OC(C)=O)[c][nH]c2c1 + [H] | 502.3
isopropyl: CC(=O)Oc1c[nH]c2cc(C(C)C)ccc12 | CC(=O)Oc1[c][nH]c2cc(C(C)C)ccc12 + [H] | 502.3
acetoxy: CC(=O)Oc1ccc2c(OC(C)=O)c[nH]c2c1 | CC(=O)Oc1ccc2c(OC(C)=O)[c][nH]c2c1 + [H] | 502.3
methylthio: CSc1ccc2c(OC(C)=O)c[nH]c2c1 | CSc1ccc2c(OC(C)=O)[c][nH]c2c1 + [H] | 502.4
methylsulfonyl: CC(=O)Oc1c[nH]c2cc(S(C)(=O)=O)ccc12 | CC(=O)Oc1[c][nH]c2cc(S(C)(=O)=O)ccc12 + [H] | 502.4
ethynyl: C#Cc1ccc2c(OC(C)=O)c[nH]c2c1 | C#Cc1ccc2c(OC(C)=O)[c][nH]c2c1 + [H] | 502.4
amino: CC(=O)Oc1c[nH]c2cc(N)ccc12 | CC(=O)Oc1[c][nH]c2cc(N)ccc12 + [H] | 502.5
mercapto: CC(=O)Oc1c[nH]c2cc(S)ccc12 | CC(=O)Oc1[c][nH]c2cc(S)ccc12 + [H] | 502.6
trifluoromethyl: CC(=O)Oc1c[nH]c2cc(C(F)(F)F)ccc12 | CC(=O)Oc1[c][nH]c2cc(C(F)(F)F)ccc12 + [H] | 502.7
nitro: CC(=O)Oc1c[nH]c2cc([N+](=O)[O-])ccc12 | CC(=O)Oc1[c][nH]c2cc([N+](=O)[O-])ccc12 + [H] | 502.7
chloro: CC(=O)Oc1c[nH]c2cc(Cl)ccc12 | CC(=O)Oc1[c][nH]c2cc(Cl)ccc12 + [H] | 502.7
acetamido: CC(=O)Nc1ccc2c(OC(C)=O)c[nH]c2c1 | CC(=O)Nc1ccc2c(OC(C)=O)[c][nH]c2c1 + [H] | 502.8
bromo: CC(=O)Oc1c[nH]c2cc(Br)ccc12 | CC(=O)Oc1[c][nH]c2cc(Br)ccc12 + [H] | 502.8
cyano: CC(=O)Oc1c[nH]c2cc(C#N)ccc12 | CC(=O)Oc1[c][nH]c2cc(C#N)ccc12 + [H] | 502.8
hydroxy: CC(=O)Oc1c[nH]c2cc(O)ccc12 | CC(=O)Oc1[c][nH]c2cc(O)ccc12 + [H] | 502.8
methoxy: COc1ccc2c(OC(C)=O)c[nH]c2c1 | COc1ccc2c(OC(C)=O)[c][nH]c2c1 + [H] | 502.9
fluoro: CC(=O)Oc1c[nH]c2cc(F)ccc12 | CC(=O)Oc1[c][nH]c2cc(F)ccc12 + [H] | 503.0

Proton affinity

substituent: molecule | product | proton affinity (kJ/mol)
carbamoyl: NC(=O)c1ccnc(S)n1 | NC(=O)c1cc[nH+]c(S)n1 | 879.3
acetyl: CC(=O)c1ccnc(S)n1 | CC(=O)c1cc[nH+]c(S)n1 | 881.9
methoxycarbonyl: COC(=O)c1ccnc(S)n1 | COC(=O)c1cc[nH+]c(S)n1 | 888.3
H: Sc1ncccn1 | Sc1nccc[nH+]1 | 891.5
4-cyanophenyl: N#Cc1ccc(-c2ccnc(S)n2)cc1 | N#Cc1ccc(-c2cc[nH+]c(S)n2)cc1 | 897.8
hydroxymethyl: OCc1ccnc(S)n1 | OCc1cc[nH+]c(S)n1 | 907.6
hydroxy: Oc1ccnc(S)n1 | Oc1cc[nH+]c(S)n1 | 908.2
acetoxy: CC(=O)Oc1ccnc(S)n1 | CC(=O)Oc1cc[nH+]c(S)n1 | 909.8
tert-butyl: CC(C)(C)c1ccnc(S)n1 | CC(C)(C)c1cc[nH+]c(S)n1 | 918.3
acetamido: CC(=O)Nc1ccnc(S)n1 | CC(=O)Nc1cc[nH+]c(S)n1 | 928.5
2-thienyl: Sc1nccc(-c2cccs2)n1 | Sc1nc(-c2cccs2)cc[nH+]1 | 931.3
amino: Nc1ccnc(S)n1 | Nc1cc[nH+]c(S)n1 | 947.4
dimethylamino: CN(C)c1ccnc(S)n1 | CN(C)c1cc[nH+]c(S)n1 | 971.9

cyano: N#Cc1cnc(CN)cn1 | N#Cc1cnc(CN)c[nH+]1 | 856.3
nitro: NCc1cnc([N+](=O)[O-])cn1 | NCc1c[nH+]c([N+](=O)[O-])cn1 | 856.8
fluoro: NCc1cnc(F)cn1 | NCc1c[nH+]c(F)cn1 | 868.2
trifluoromethyl: NCc1cnc(C(F)(F)F)cn1 | NCc1c[nH+]c(C(F)(F)F)cn1 | 870.1
methylsulfonyl: CS(=O)(=O)c1cnc(CN)cn1 | CS(=O)(=O)c1cnc(CN)c[nH+]1 | 886.5
chloro: NCc1cnc(Cl)cn1 | NCc1c[nH+]c(Cl)cn1 | 887.7
bromo: NCc1cnc(Br)cn1 | NCc1c[nH+]c(Br)cn1 | 892.0
hydroxy: NCc1cnc(O)cn1 | NCc1c[nH+]c(O)cn1 | 895.7
formyl: NCc1cnc(C=O)cn1 | NCc1c[nH+]c(C=O)cn1 | 897.9
carboxy: NCc1cnc(C(=O)O)cn1 | NCc1c[nH+]c(C(=O)O)cn1 | 900.4
mercapto: NCc1cnc(S)cn1 | NCc1c[nH+]c(S)cn1 | 903.7
carbamoyl: NCc1cnc(C(N)=O)cn1 | NCc1c[nH+]c(C(N)=O)cn1 | 906.5
H: NCc1cnccn1 | NCc1c[nH+]ccn1 | 911.8
acetyl: CC(=O)c1cnc(CN)cn1 | CC(=O)c1cnc(CN)c[nH+]1 | 914.6
methoxy: COc1cnc(CN)cn1 | COc1cnc(CN)c[nH+]1 | 914.6
ethynyl: C#Cc1cnc(CN)cn1 | C#Cc1cnc(CN)c[nH+]1 | 915.6
methylthio: CSc1cnc(CN)cn1 | CSc1cnc(CN)c[nH+]1 | 918.3
acetoxy: CC(=O)Oc1cnc(CN)cn1 | CC(=O)Oc1cnc(CN)c[nH+]1 | 922.4
vinyl: C=Cc1cnc(CN)cn1 | C=Cc1cnc(CN)c[nH+]1 | 924.2
methoxycarbonyl: COC(=O)c1cnc(CN)cn1 | COC(=O)c1cnc(CN)c[nH+]1 | 925.6
methyl: Cc1cnc(CN)cn1 | Cc1cnc(CN)c[nH+]1 | 926.0
cyclopropyl: NCc1cnc(C2CC2)cn1 | NCc1c[nH+]c(C2CC2)cn1 | 928.9
amino: NCc1cnc(N)cn1 | NCc1c[nH+]c(N)cn1 | 932.2
ethyl: CCc1cnc(CN)cn1 | CCc1cnc(CN)c[nH+]1 | 932.5
hydroxymethyl: NCc1cnc(CO)cn1 | NCc1c[nH+]c(CO)cn1 | 935.5
isopropyl: CC(C)c1cnc(CN)cn1 | CC(C)c1cnc(CN)c[nH+]1 | 936.1
phenyl: NCc1cnc(-c2ccccc2)cn1 | NCc1c[nH+]c(-c2ccccc2)cn1 | 937.6
dimethylamino: CN(C)c1cnc(CN)cn1 | CN(C)c1cnc(CN)c[nH+]1 | 938.7
tert-butyl: CC(C)(C)c1cnc(CN)cn1 | CC(C)(C)c1cnc(CN)c[nH+]1 | 943.1
acetamido: CC(=O)Nc1cnc(CN)cn1 | CC(=O)Nc1cnc(CN)c[nH+]1 | 944.2
benzyl: NCc1cnc(Cc2ccccc2)cn1 | NCc1c[nH+]c(Cc2ccccc2)cn1 | 950.6